**Vibrations of C=CCC(=O)[C@@]1(N(C)CCS)O[C@@]1(CCO)C(F)(F)F, C12H18F3NO3S, computed (gas phase, harmonic)**

Harmonic vibrations (cm^-1): 28, 44, 50, 55, 64, 67, 82, 101, 110, 131, 136, 149, 159, 202, 209, 225, 247, 262, 294, 300, 308, 334, 368, 372, 386, 403, 418, 436, 453, 469, 500, 551, 559, 590, 615, 624, 627, 695, 731, 745, 785, 811, 853, 891, 913, 937, 943, 952, 978, 984, 1001, 1004, 1027, 1036, 1075, 1083, 1096, 1118, 1127, 1150, 1175, 1200, 1209, 1231, 1238, 1254, 1256, 1273, 1281, 1306, 1324, 1326, 1356, 1362, 1392, 1404, 1406, 1441, 1453, 1455, 1472, 1477, 1483, 1490, 1502, 1511, 1518, 1524, 1692, 1762, 2674, 2977, 2979, 3028, 3043, 3070, 3075, 3090, 3093, 3113, 3113, 3120, 3132, 3137, 3148, 3188, 3242, 3815
Zero-point energy: 782 kJ/mol
Entropy at 298.15 K (vibrations below 60 cm^-1 counted as 60): 646.6 J/(mol K)
Rotational constants (GHz): 0.433, 0.248, 0.202